Calculated conformers (isolated molecules, atoms numbered as in the SMILES, hydrogens last, ±0.004 eV)

**CS[C@H](O)CC(=O)C[S@](C)=O**

conformer	shape	relative energy (eV)
1	C1-S2-C3-O4 -66°; S2-C3-O4-H16 -50°; S2-C3-C5-C6 172°; C3-C5-C6-O7 -145°; C5-C6-C8-S9 69°	0.000
2	C1-S2-C3-O4 62°; S2-C3-O4-H16 -83°; S2-C3-C5-C6 -176°; C3-C5-C6-O7 110°; C5-C6-C8-S9 -48°; hydrogen bond O4-H···O11 1.83 Å	0.004
3	C1-S2-C3-O4 59°; S2-C3-O4-H16 50°; S2-C3-C5-C6 -72°; C3-C5-C6-O7 -23°; C5-C6-C8-S9 -83°	0.045
4	C1-S2-C3-O4 -66°; S2-C3-O4-H16 -56°; S2-C3-C5-C6 -67°; C3-C5-C6-O7 -69°; C5-C6-C8-S9 82°	0.046
5	C1-S2-C3-O4 -55°; S2-C3-O4-H16 -81°; S2-C3-C5-C6 62°; C3-C5-C6-O7 62°; C5-C6-C8-S9 -75°; hydrogen bond O4-H···O7 2.03 Å	0.046

**CS[C@H](O)CC(=O)C[S@@](C)=O**

conformer	shape	relative energy (eV)
1	C1-S2-C3-O4 -57°; S2-C3-O4-H16 -80°; S2-C3-C5-C6 -174°; C3-C5-C6-O7 132°; C5-C6-C8-S9 -64°; hydrogen bond O4-H···O11 1.91 Å	0.000
2	C1-S2-C3-O4 -60°; S2-C3-O4-H16 147°; S2-C3-C5-C6 -172°; C3-C5-C6-O7 106°; C5-C6-C8-S9 119°; hydrogen bond O4-H···O11 1.79 Å	0.044
3	C1-S2-C3-O4 -55°; S2-C3-O4-H16 -78°; S2-C3-C5-C6 64°; C3-C5-C6-O7 53°; C5-C6-C8-S9 -80°; hydrogen bond O4-H···O7 1.98 Å	0.077
4	C1-S2-C3-O4 64°; S2-C3-O4-H16 49°; S2-C3-C5-C6 -177°; C3-C5-C6-O7 87°; C5-C6-C8-S9 -80°	0.091
5	C1-S2-C3-O4 58°; S2-C3-O4-H16 173°; S2-C3-C5-C6 -178°; C3-C5-C6-O7 -5°; C5-C6-C8-S9 -85°; hydrogen bond O4-H···O7 2.06 Å	0.124

**CS[C@H](O)CC(=O)Cc1ccncc1**

conformer	shape	relative energy (eV)
1	C1-S2-C3-O4 61°; S2-C3-O4-H19 49°; S2-C3-C5-C6 -67°; C3-C5-C6-O7 -33°; C5-C6-C8-C9 -69°	0.000
2	C1-S2-C3-O4 -55°; S2-C3-O4-H19 -80°; S2-C3-C5-C6 63°; C3-C5-C6-O7 56°; C5-C6-C8-C9 -62°; hydrogen bond O4-H···O7 1.98 Å	0.000
3	C1-S2-C3-O4 -55°; S2-C3-O4-H19 -78°; S2-C3-C5-C6 63°; C3-C5-C6-O7 53°; C5-C6-C8-C9 -178°; hydrogen bond O4-H···O7 1.97 Å	0.013
4	C1-S2-C3-O4 -63°; S2-C3-O4-H19 175°; S2-C3-C5-C6 -178°; C3-C5-C6-O7 -9°; C5-C6-C8-C9 -80°; hydrogen bond O4-H···O7 2.09 Å	0.031
5	C1-S2-C3-O4 64°; S2-C3-O4-H19 52°; S2-C3-C5-C6 -174°; C3-C5-C6-O7 78°; C5-C6-C8-C9 -62°	0.050

**CSCC(=O)C[C@H](C)O**

conformer	shape	relative energy (eV)
1	C1-S2-C3-C4 64°; S2-C3-C4-O5 -99°; C3-C4-C6-C7 -179°; C4-C6-C7-C8 179°; C6-C7-O9-H21 -66°; hydrogen bond O9-H···O5 2.12 Å	0.000
2	C1-S2-C3-C4 -65°; S2-C3-C4-O5 104°; C3-C4-C6-C7 -165°; C4-C6-C7-C8 65°; C6-C7-O9-H21 60°; hydrogen bond O9-H···O5 2.06 Å	0.063
3	C1-S2-C3-C4 66°; S2-C3-C4-O5 -108°; C3-C4-C6-C7 -126°; C4-C6-C7-C8 -178°; C6-C7-O9-H21 38°	0.066
4	C1-S2-C3-C4 -68°; S2-C3-C4-O5 102°; C3-C4-C6-C7 -101°; C4-C6-C7-C8 -178°; C6-C7-O9-H21 -178°	0.074
5	C1-S2-C3-C4 68°; S2-C3-C4-O5 -98°; C3-C4-C6-C7 95°; C4-C6-C7-C8 64°; C6-C7-O9-H21 175°	0.101

**CSCC(=O)C[C@H](O)B(O)O**

conformer	shape	relative energy (eV)
1	C1-S2-C3-C4 69°; S2-C3-C4-O5 -95°; C3-C4-C6-C7 -166°; C4-C6-C7-O8 -62°; C6-C7-O8-H20 62°; hydrogen bond O8-H···O5 2.08 Å; hydrogen bond O11-H···O8 2.11 Å	0.000
2	C1-S2-C3-C4 73°; S2-C3-C4-O5 -93°; C3-C4-C6-C7 -150°; C4-C6-C7-O8 -161°; C6-C7-O8-H20 -162°; hydrogen bond O8-H···O11 2.30 Å	0.181
3	C1-S2-C3-C4 68°; S2-C3-C4-O5 -102°; C3-C4-C6-C7 98°; C4-C6-C7-O8 -59°; C6-C7-O8-H20 -141°; hydrogen bond O8-H···O10 2.17 Å	0.372
4	C1-S2-C3-C4 76°; S2-C3-C4-O5 84°; C3-C4-C6-C7 168°; C4-C6-C7-O8 173°; C6-C7-O8-H20 70°	0.587

**CSCC(=O)C[C@H](O)C#N**

conformer	shape	relative energy (eV)
1	C1-S2-C3-C4 70°; S2-C3-C4-O5 -95°; C3-C4-C6-C7 -168°; C4-C6-C7-O8 -64°; C6-C7-O8-H19 64°; hydrogen bond O8-H···O5 2.08 Å	0.000
2	C1-S2-C3-C4 67°; S2-C3-C4-O5 -104°; C3-C4-C6-C7 159°; C4-C6-C7-O8 62°; C6-C7-O8-H19 -56°; hydrogen bond O8-H···O5 1.99 Å	0.003
3	C1-S2-C3-C4 60°; S2-C3-C4-O5 -92°; C3-C4-C6-C7 -79°; C4-C6-C7-O8 77°; C6-C7-O8-H19 -72°	0.058
4	C1-S2-C3-C4 65°; S2-C3-C4-O5 -103°; C3-C4-C6-C7 -154°; C4-C6-C7-O8 -173°; C6-C7-O8-H19 -66°	0.069
5	C1-S2-C3-C4 69°; S2-C3-C4-O5 -105°; C3-C4-C6-C7 119°; C4-C6-C7-O8 -64°; C6-C7-O8-H19 174°	0.079